Conformers (calculated, isolated molecules, atoms numbered as in the SMILES, hydrogens last, ±0.1 kcal/mol)

c1ccc(SCc2ncco2)cc1:

| conformer | shape | relative energy (kcal/mol) |
| --- | --- | --- |
| 1 | C3-C4-S5-C6 166°; C4-S5-C6-C7 83°; S5-C6-C7-N8 -110° | 0.00 |
| 2 | C3-C4-S5-C6 86°; C4-S5-C6-C7 53°; S5-C6-C7-N8 -112° | 0.06 |
| 3 | C3-C4-S5-C6 -90°; C4-S5-C6-C7 -53°; S5-C6-C7-N8 -77° | 0.45 |
| 4 | C3-C4-S5-C6 70°; C4-S5-C6-C7 177°; S5-C6-C7-N8 101° | 1.93 |

C=C[C@@H](NC(C)=O)OC=N:

| conformer | shape | relative energy (kcal/mol) |
| --- | --- | --- |
| 1 | C1-C2-C3-N4 112°; C2-C3-N4-C5 51°; C3-N4-C5-C6 169°; C2-C3-O8-C9 165°; C3-O8-C9-N10 3° | 0.00 |
| 2 | C1-C2-C3-N4 130°; C2-C3-N4-C5 -158°; C3-N4-C5-C6 -175°; C2-C3-O8-C9 89°; C3-O8-C9-N10 -3° | 0.58 |
| 3 | C1-C2-C3-N4 18°; C2-C3-N4-C5 -161°; C3-N4-C5-C6 16°; C2-C3-O8-C9 84°; C3-O8-C9-N10 -2° | 0.61 |
| 4 | C1-C2-C3-N4 132°; C2-C3-N4-C5 -164°; C3-N4-C5-C6 12°; C2-C3-O8-C9 89°; C3-O8-C9-N10 2° | 1.02 |
| 5 | C1-C2-C3-N4 113°; C2-C3-N4-C5 -130°; C3-N4-C5-C6 -180°; C2-C3-O8-C9 163°; C3-O8-C9-N10 0°; hydrogen bond N10-H···O7 2.09 Å | 1.06 |